Computed bonds broken and formed (isolated molecules, 298.15 K, bond dissociation enthalpies in kcal/mol, ±0.5 kcal/mol)

CCOc1ccco1 + Cl -> ClCCOc1ccco1 + [H][H]: ΔH 17.6 kcal/mol
  broken: C-H in CCOc1ccco1 102.9, Cl-H in Cl 103.0
  formed: C-Cl in ClCCOc1ccco1 84.2, H-H in [H][H] 104.1